Heats of reaction, calculated (gas phase, 298.15 K, ±2 kJ/mol)

{"reaction": "C=CC(C)CS(C)(=O)=O + [H][H] → CCC(C)CS(C)(=O)=O", "type": "hydrogenation of the C=C bond", "heat_of_reaction_kj_per_mol": -123.6, "delta_g_kj_per_mol": -88.3}
{"reaction": "C=CC(C)CS(C)(=O)=O + O → CC(CCO)CS(C)(=O)=O", "type": "addition of water to the C=C bond", "heat_of_reaction_kj_per_mol": -45.0, "delta_g_kj_per_mol": 6.5}
{"reaction": "C=CC(C)CS(C)(=O)=O + C → C=C + CC(C)CS(C)(=O)=O", "type": "exchange of groups with methane", "heat_of_reaction_kj_per_mol": 21.1, "delta_g_kj_per_mol": 16.8}
{"reaction": "C=CC(C)CS(C)(=O)=O + Cl → CC(CCCl)CS(C)(=O)=O", "type": "addition of hydrogen chloride to the C=C bond", "heat_of_reaction_kj_per_mol": -60.6, "delta_g_kj_per_mol": -14.7}
{"reaction": "C=CC(C)CS(C)(=O)=O + ClCl → C=CC(CCl)CS(C)(=O)=O + Cl", "type": "chlorination of a saturated carbon", "heat_of_reaction_kj_per_mol": -117.5, "delta_g_kj_per_mol": -115.5}
{"reaction": "C=CC(C)CS(C)(=O)=O + Br → CC(Br)C(C)CS(C)(=O)=O", "type": "addition of hydrogen bromide to the C=C bond", "heat_of_reaction_kj_per_mol": -81.2, "delta_g_kj_per_mol": -35.6}
{"reaction": "C=CC(C)CS(C)(=O)=O + Cl → CC(Cl)C(C)CS(C)(=O)=O", "type": "addition of hydrogen chloride to the C=C bond", "heat_of_reaction_kj_per_mol": -73.1, "delta_g_kj_per_mol": -27.1}
{"reaction": "C=CC(C)CS(C)(=O)=O + Br → CC(CCBr)CS(C)(=O)=O", "type": "addition of hydrogen bromide to the C=C bond", "heat_of_reaction_kj_per_mol": -71.5, "delta_g_kj_per_mol": -23.6}
{"reaction": "C=CC(C)CSC + O → CSCC(C)C(C)O", "type": "addition of water to the C=C bond", "heat_of_reaction_kj_per_mol": -53.4, "delta_g_kj_per_mol": -1.9}
{"reaction": "C=CC(C)CSC + Br → CSCC(C)CCBr", "type": "addition of hydrogen bromide to the C=C bond", "heat_of_reaction_kj_per_mol": -73.1, "delta_g_kj_per_mol": -25.7}
{"reaction": "C=CC(C)CSC + Cl → CSCC(C)CCCl", "type": "addition of hydrogen chloride to the C=C bond", "heat_of_reaction_kj_per_mol": -63.4, "delta_g_kj_per_mol": -16.5}
{"reaction": "C=CC(C)CSC + ClCl → C=CC(C)(Cl)CSC + Cl", "type": "chlorination of a saturated carbon", "heat_of_reaction_kj_per_mol": -132.6, "delta_g_kj_per_mol": -126.9}
{"reaction": "C=CC(C)CSC + C=CC=C → CSCC(C)C1CC=CCC1", "type": "Diels-Alder reaction with 1,3-butadiene", "heat_of_reaction_kj_per_mol": -159.8, "delta_g_kj_per_mol": -95.5}
{"reaction": "C=CC(C)CSC + Br → CSCC(C)C(C)Br", "type": "addition of hydrogen bromide to the C=C bond", "heat_of_reaction_kj_per_mol": -81.9, "delta_g_kj_per_mol": -34.5}
{"reaction": "C=CC(C)CSC + O → CSCC(C)CCO", "type": "addition of water to the C=C bond", "heat_of_reaction_kj_per_mol": -38.7, "delta_g_kj_per_mol": 12.1}
{"reaction": "C=CC(C)CSC + ClCl → C=CC(CCl)CSC + Cl", "type": "chlorination of a saturated carbon", "heat_of_reaction_kj_per_mol": -117.2, "delta_g_kj_per_mol": -115.1}